# Calculated geometry (isolated molecules, Å, at the energy minimum)

31
C13H15FO2
H -4.052 -0.252 2.167
C -1.932 -1.046 2.301
H -0.241 1.914 -1.527
C 2.812 2.412 -0.208
H 0.425 -1.900 0.691
C 1.051 0.364 -0.803
H -0.780 -0.324 -1.629
H -2.987 -0.504 -0.077
C 0.731 -1.749 -2.015
H -0.464 0.303 1.440
O 0.554 -1.430 -3.313
H -2.416 1.161 0.166
C -3.009 0.031 2.045
H 1.347 3.756 -0.985
F 3.668 3.405 0.084
C 0.717 1.688 -1.077
H -2.814 0.931 2.626
H -1.101 -2.253 -0.096
C 2.291 0.086 -0.228
O 1.373 -2.705 -1.664
C -1.145 -0.479 1.098
H 1.052 -2.081 -3.823
C 3.182 1.108 0.074
C -2.463 0.167 0.607
H -2.312 -2.043 2.075
H 2.567 -0.940 -0.021
C 1.595 2.726 -0.780
H -1.441 -1.063 3.271
H 4.146 0.908 0.516
C 0.068 -0.753 -1.094
C -0.424 -1.441 0.182
SMILES: O=C(O)[C@@H](CC1CCC1)c1ccc(F)cc1

23
C9H10O3S
C 1.241 0.274 0.507
H -0.039 -1.157 -1.378
H -2.883 -0.276 -0.602
C 3.174 1.527 0.205
H -0.302 -1.070 1.100
H 1.138 2.301 -0.220
C 3.707 0.355 0.661
H -1.491 1.557 2.865
C -2.494 -2.105 -1.738
O -2.247 -2.277 -0.339
S 2.490 -0.802 0.986
H -0.664 0.493 -1.492
C -2.106 -0.968 -0.908
C -0.706 -0.430 -0.914
C 1.756 1.480 0.115
H -1.754 -2.556 -2.387
O -1.598 1.807 0.604
O -0.993 0.807 2.516
H 4.743 0.114 0.826
C -0.200 -0.161 0.505
H -3.527 -2.226 -2.036
C -1.015 0.923 1.178
H 3.769 2.389 -0.053
SMILES: O=C(O)[C@@H](C[C@H]1CO1)c1cccs1

25
C10H11ClO3
H -1.331 -0.388 -1.053
C 2.202 2.973 -0.106
O 1.280 -2.226 -0.507
C -0.789 -1.050 -0.376
C -2.845 -1.338 1.056
C 1.611 2.309 -1.169
H 1.775 2.653 -2.181
O -0.192 -0.326 0.674
C 1.980 2.515 1.192
H 0.355 0.699 -1.809
H -2.201 -2.648 -0.519
H 2.436 3.021 2.031
C 0.586 0.750 0.342
H 2.829 3.834 -0.281
H 1.841 -2.718 -1.120
Cl -3.904 -0.366 -0.007
O 0.045 -2.084 -2.376
H -3.485 -2.060 1.553
H 0.996 1.038 2.417
C -1.759 -2.032 0.263
C 0.800 1.194 -0.959
H -1.199 -2.681 0.941
C 1.178 1.410 1.418
C 0.215 -1.822 -1.214
H -2.425 -0.656 1.788
SMILES: O=C(O)[C@@H](CCCl)Oc1ccccc1